Effects of one substituent (computed, isolated molecules, 298.15 K, ±2 kJ/mol)

Bond dissociation enthalpy

substituent,molecule,product,bond dissociation enthalpy (kJ/mol)
methyl,C=CCCNC(=O)C(C)N,[CH2]CC=C + CC(N)C([NH])=O,413
chloro,C=CCCNC(=O)C(N)Cl,[CH2]CC=C + [NH]C(=O)C(N)Cl,412
ethynyl,C#CC(N)C(=O)NCCC=C,C#CC(N)C([NH])=O + [CH2]CC=C,412
H,C=CCCNC(=O)CN,[CH2]CC=C + [NH]C(=O)CN,412
cyclopropyl,C=CCCNC(=O)C(N)C1CC1,[CH2]CC=C + [NH]C(=O)C(N)C1CC1,416
tert-butyl,C=CCCNC(=O)C(N)C(C)(C)C,[CH2]CC=C + CC(C)(C)C(N)C([NH])=O,409

Deprotonation enthalpy

substituent,molecule,product,deprotonation enthalpy (kJ/mol)
H,C=Cc1ccc[nH]1,C=Cc1ccc[n-]1,1479
fluoro,C=Cc1ccc(F)[nH]1,C=Cc1ccc(F)[n-]1,1433
benzyl,C=Cc1ccc(Cc2ccccc2)[nH]1,C=Cc1ccc(Cc2ccccc2)[n-]1,1463
cyano,C=Cc1ccc(C#N)[nH]1,C=Cc1ccc(C#N)[n-]1,1401
acetoxy,C=Cc1ccc(OC(C)=O)[nH]1,C=Cc1ccc(OC(C)=O)[n-]1,1430
acetamido,C=Cc1ccc(NC(C)=O)[nH]1,C=Cc1ccc(NC(C)=O)[n-]1,1443
trifluoromethyl,C=Cc1ccc(C(F)(F)F)[nH]1,C=Cc1ccc(C(F)(F)F)[n-]1,1416
carbamoyl,C=Cc1ccc(C(N)=O)[nH]1,C=Cc1ccc(C(N)=O)[n-]1,1426
methylthio,C=Cc1ccc(SC)[nH]1,C=Cc1ccc(SC)[n-]1,1451
2-thienyl,C=Cc1ccc(-c2cccs2)[nH]1,C=Cc1ccc(-c2cccs2)[n-]1,1436
ethyl,C=Cc1ccc(CC)[nH]1,C=Cc1ccc(CC)[n-]1,1475
bromo,C=Cc1ccc(Br)[nH]1,C=Cc1ccc(Br)[n-]1,1429

Proton affinity

substituent,molecule,product,proton affinity (kJ/mol)
bromo,O=[N+]([O-])c1ccc(Br)nn1,O=[N+]([O-])c1ccc(Br)n[nH+]1,843
H,O=[N+]([O-])c1cccnn1,O=[N+]([O-])c1cccn[nH+]1,855
mercapto,O=[N+]([O-])c1ccc(S)nn1,O=[N+]([O-])c1ccc(S)n[nH+]1,861
aminomethyl,NCc1ccc([N+](=O)[O-])nn1,NCc1ccc([N+](=O)[O-])[nH+]n1,883
methyl,Cc1ccc([N+](=O)[O-])nn1,Cc1ccc([N+](=O)[O-])[nH+]n1,873
carbamoyl,NC(=O)c1ccc([N+](=O)[O-])nn1,NC(=O)c1ccc([N+](=O)[O-])[nH+]n1,842
formyl,O=Cc1ccc([N+](=O)[O-])nn1,O=Cc1ccc([N+](=O)[O-])[nH+]n1,833
dimethylamino,CN(C)c1ccc([N+](=O)[O-])nn1,CN(C)c1ccc([N+](=O)[O-])[nH+]n1,916
vinyl,C=Cc1ccc([N+](=O)[O-])nn1,C=Cc1ccc([N+](=O)[O-])[nH+]n1,875
methoxycarbonyl,COC(=O)c1ccc([N+](=O)[O-])nn1,COC(=O)c1ccc([N+](=O)[O-])[nH+]n1,855
acetamido,CC(=O)Nc1ccc([N+](=O)[O-])nn1,CC(=O)Nc1ccc([N+](=O)[O-])[nH+]n1,877
ethyl,CCc1ccc([N+](=O)[O-])nn1,CCc1ccc([N+](=O)[O-])[nH+]n1,878
tert-butyl,CC(C)(C)c1ccc([N+](=O)[O-])nn1,CC(C)(C)c1ccc([N+](=O)[O-])[nH+]n1,885
benzyl,O=[N+]([O-])c1ccc(Cc2ccccc2)nn1,O=[N+]([O-])c1ccc(Cc2ccccc2)n[nH+]1,885
amino,Nc1ccc([N+](=O)[O-])nn1,Nc1ccc([N+](=O)[O-])[nH+]n1,892
cyclopropyl,O=[N+]([O-])c1ccc(C2CC2)nn1,O=[N+]([O-])c1ccc(C2CC2)n[nH+]1,884
trifluoromethyl,O=[N+]([O-])c1ccc(C(F)(F)F)nn1,O=[N+]([O-])c1ccc(C(F)(F)F)n[nH+]1,821
phenyl,O=[N+]([O-])c1ccc(-c2ccccc2)nn1,O=[N+]([O-])c1ccc(-c2ccccc2)n[nH+]1,887
hydroxymethyl,O=[N+]([O-])c1ccc(CO)nn1,O=[N+]([O-])c1ccc(CO)n[nH+]1,873
methylsulfonyl,CS(=O)(=O)c1ccc([N+](=O)[O-])nn1,CS(=O)(=O)c1ccc([N+](=O)[O-])[nH+]n1,826